**Calculated vibrations of CCc1cc(C)c(OC)cc1F, C10H13FO (gas phase, harmonic)**

Harmonic vibrations (cm^-1): 52, 67, 118, 138, 150, 201, 217, 220, 276, 285, 301, 311, 379, 434, 466, 480, 522, 589, 666, 689, 732, 752, 794, 842, 845, 904, 977, 1020, 1059, 1066, 1082, 1097, 1146, 1183, 1192, 1224, 1242, 1273, 1287, 1329, 1355, 1370, 1412, 1418, 1445, 1484, 1486, 1495, 1505, 1506, 1507, 1514, 1519, 1552, 1644, 1675, 3022, 3039, 3042, 3050, 3091, 3091, 3107, 3117, 3125, 3130, 3159, 3163, 3232
Zero-point energy: 131.3 kcal/mol
Entropy at 298.15 K (vibrations below 60 cm^-1 counted as 60): 454.8 J/(mol K)
Rotational constants (GHz): 1.567, 0.627, 0.471